Calculated bond dissociation enthalpy by substituent (gas phase, 298.15 K, ±0.02 eV)

substituent      molecule                   product                            bond dissociation enthalpy (eV)
benzyl           C#Cc1ccc(Cc2ccccc2)nc1     C#Cc1[c]nc(Cc2ccccc2)cc1 + [H]     4.687
chloro           C#Cc1ccc(Cl)nc1            C#Cc1[c]nc(Cl)cc1 + [H]            4.739
methoxycarbonyl  C#Cc1ccc(C(=O)OC)nc1       C#Cc1[c]nc(C(=O)OC)cc1 + [H]       4.698
methoxy          C#Cc1ccc(OC)nc1            C#Cc1[c]nc(OC)cc1 + [H]            4.725
vinyl            C#Cc1ccc(C=C)nc1           C#Cc1[c]nc(C=C)cc1 + [H]           4.669
cyano            C#Cc1ccc(C#N)nc1           C#Cc1[c]nc(C#N)cc1 + [H]           4.735
mercapto         C#Cc1ccc(S)nc1             C#Cc1[c]nc(S)cc1 + [H]             4.720
isopropyl        C#Cc1ccc(C(C)C)nc1         C#Cc1[c]nc(C(C)C)cc1 + [H]         4.670
fluoro           C#Cc1ccc(F)nc1             C#Cc1[c]nc(F)cc1 + [H]             4.760
methylsulfonyl   C#Cc1ccc(S(C)(=O)=O)nc1    C#Cc1[c]nc(S(C)(=O)=O)cc1 + [H]    4.751
tert-butyl       C#Cc1ccc(C(C)(C)C)nc1      C#Cc1[c]nc(C(C)(C)C)cc1 + [H]      4.658
acetoxy          C#Cc1ccc(OC(C)=O)nc1       C#Cc1[c]nc(OC(C)=O)cc1 + [H]       4.738
trifluoromethyl  C#Cc1ccc(C(F)(F)F)nc1      C#Cc1[c]nc(C(F)(F)F)cc1 + [H]      4.734
acetamido        C#Cc1ccc(NC(C)=O)nc1       C#Cc1[c]nc(NC(C)=O)cc1 + [H]       4.725
dimethylamino    C#Cc1ccc(N(C)C)nc1         C#Cc1[c]nc(N(C)C)cc1 + [H]         4.663
formyl           C#Cc1ccc(C=O)nc1           C#Cc1[c]nc(C=O)cc1 + [H]           4.727
nitro            C#Cc1ccc([N+](=O)[O-])nc1  C#Cc1[c]nc([N+](=O)[O-])cc1 + [H]  4.763
aminomethyl      C#Cc1ccc(CN)nc1            C#Cc1[c]nc(CN)cc1 + [H]            4.682
ethynyl          C#Cc1ccc(C#C)nc1           C#Cc1[c]nc(C#C)cc1 + [H]           4.694
ethyl            C#Cc1ccc(CC)nc1            C#Cc1[c]nc(CC)cc1 + [H]            4.674

substituent      molecule              product                       bond dissociation enthalpy (eV)
methyl           CCCC(C)Br             [CH2]CC + C[CH]Br             3.866
benzyl           CC(Br)CCCc1ccccc1     C[CH]Br + [CH2]CCc1ccccc1     3.889
hydroxymethyl    CC(Br)CCCO            C[CH]Br + [CH2]CCO            3.891
cyano            CC(Br)CCC#N           C[CH]Br + [CH2]CC#N           3.931
methylthio       CSCCC(C)Br            [CH2]CSC + C[CH]Br            3.848
methoxy          COCCC(C)Br            [CH2]COC + C[CH]Br            3.935
carbamoyl        CC(Br)CCC(N)=O        C[CH]Br + [CH2]CC(N)=O        3.939
methoxycarbonyl  COC(=O)CCC(C)Br       [CH2]CC(=O)OC + C[CH]Br       3.917
nitro            CC(Br)CC[N+](=O)[O-]  C[CH]Br + [CH2]C[N+](=O)[O-]  3.925
amino            CC(Br)CCN             C[CH]Br + [CH2]CN             3.902
dimethylamino    CC(Br)CCN(C)C         C[CH]Br + [CH2]CN(C)C         3.887
phenyl           CC(Br)CCc1ccccc1      C[CH]Br + [CH2]Cc1ccccc1      3.937
formyl           CC(Br)CCC=O           C[CH]Br + [CH2]CC=O           3.899
acetyl           CC(=O)CCC(C)Br        [CH2]CC(C)=O + C[CH]Br        3.923
hydroxy          CC(Br)CCO             C[CH]Br + [CH2]CO             3.906
ethyl            CCCCC(C)Br            [CH2]CCC + C[CH]Br            3.865
bromo            CC(Br)CCBr            C[CH]Br + [CH2]CBr            3.797
acetoxy          CC(=O)OCCC(C)Br       [CH2]COC(C)=O + C[CH]Br       3.923
ethynyl          C#CCCC(C)Br           C#CC[CH2] + C[CH]Br           3.930
carboxy          CC(Br)CCC(=O)O        C[CH]Br + [CH2]CC(=O)O        3.910

substituent      molecule                          product                                   bond dissociation enthalpy (eV)
aminomethyl      NCCS(=O)(=O)NCC(F)(F)F            NCCS(=O)(=O)[N]CC(F)(F)F + [H]            4.450
amino            NCS(=O)(=O)NCC(F)(F)F             NCS(=O)(=O)[N]CC(F)(F)F + [H]             4.463
carbamoyl        NC(=O)CS(=O)(=O)NCC(F)(F)F        NC(=O)CS(=O)(=O)[N]CC(F)(F)F + [H]        4.489
acetoxy          CC(=O)OCS(=O)(=O)NCC(F)(F)F       CC(=O)OCS(=O)(=O)[N]CC(F)(F)F + [H]       4.468
isopropyl        CC(C)CS(=O)(=O)NCC(F)(F)F         CC(C)CS(=O)(=O)[N]CC(F)(F)F + [H]         4.409
carboxy          O=C(O)CS(=O)(=O)NCC(F)(F)F        O=C(O)CS(=O)(=O)[N]CC(F)(F)F + [H]        4.578
chloro           O=S(=O)(CCl)NCC(F)(F)F            O=S(=O)(CCl)[N]CC(F)(F)F + [H]            4.515
formyl           O=CCS(=O)(=O)NCC(F)(F)F           O=CCS(=O)(=O)[N]CC(F)(F)F + [H]           4.453
methylthio       CSCS(=O)(=O)NCC(F)(F)F            CSCS(=O)(=O)[N]CC(F)(F)F + [H]            4.485
fluoro           O=S(=O)(CF)NCC(F)(F)F             O=S(=O)(CF)[N]CC(F)(F)F + [H]             4.478
nitro            O=[N+]([O-])CS(=O)(=O)NCC(F)(F)F  O=[N+]([O-])CS(=O)(=O)[N]CC(F)(F)F + [H]  4.606
ethynyl          C#CCS(=O)(=O)NCC(F)(F)F           C#CCS(=O)(=O)[N]CC(F)(F)F + [H]           4.486
H                CS(=O)(=O)NCC(F)(F)F              CS(=O)(=O)[N]CC(F)(F)F + [H]              4.409
dimethylamino    CN(C)CS(=O)(=O)NCC(F)(F)F         CN(C)CS(=O)(=O)[N]CC(F)(F)F + [H]         4.441
vinyl            C=CCS(=O)(=O)NCC(F)(F)F           C=CCS(=O)(=O)[N]CC(F)(F)F + [H]           4.470
phenyl           O=S(=O)(Cc1ccccc1)NCC(F)(F)F      O=S(=O)(Cc1ccccc1)[N]CC(F)(F)F + [H]      4.457
methoxycarbonyl  COC(=O)CS(=O)(=O)NCC(F)(F)F       COC(=O)CS(=O)(=O)[N]CC(F)(F)F + [H]       4.593
cyclopropyl      O=S(=O)(CC1CC1)NCC(F)(F)F         O=S(=O)(CC1CC1)[N]CC(F)(F)F + [H]         4.392
methoxy          COCS(=O)(=O)NCC(F)(F)F            COCS(=O)(=O)[N]CC(F)(F)F + [H]            4.481
methyl           CCS(=O)(=O)NCC(F)(F)F             CCS(=O)(=O)[N]CC(F)(F)F + [H]             4.395